Calculated positions (Å), relaxed molecules. Atoms in the order of the SMILES, hydrogens last

N#Cc1ccc([C@@H]2N[C@H]2c2ccco2)cc1

atom	x (Å)	y (Å)	z (Å)
N1	-5.831	0.497	-2.733
C2	-4.752	0.322	-2.352
C3	-3.416	0.108	-1.876
C4	-3.145	-0.960	-1.017
C5	-1.854	-1.164	-0.555
C6	-0.824	-0.305	-0.939
C7	0.550	-0.483	-0.414
N8	0.844	-1.740	0.284
C9	0.805	-0.493	1.058
C10	2.038	0.076	1.602
C11	2.325	0.719	2.761
C12	3.722	1.034	2.710
C13	4.173	0.554	1.529
O14	3.159	-0.036	0.833
C15	-1.101	0.753	-1.805
C16	-2.388	0.965	-2.273
H17	-3.945	-1.624	-0.725
H18	-1.626	-1.997	0.095
H19	1.343	-0.054	-1.014
H20	1.813	-1.992	0.118
H21	-0.053	-0.407	1.712
H22	1.628	0.939	3.551
H23	4.306	1.544	3.455
H24	5.135	0.545	1.053
H25	-0.303	1.416	-2.114
H26	-2.604	1.784	-2.944

Bonds of each atom but hydrogen, with their lengths:
N1: C2 1.158
C2: N1 1.158, C3 1.434
C3: C2 1.434, C4 1.397, C16 1.396
C4: C3 1.397, C5 1.386, H17 1.080
C5: C4 1.386, C6 1.395, H18 1.081
C6: C5 1.395, C7 1.482, C15 1.395
C7: C6 1.482, N8 1.468, C9 1.494, H19 1.083
N8: C7 1.468, C9 1.468, H20 1.015
C9: C7 1.494, N8 1.468, C10 1.463, H21 1.082
C10: C9 1.463, C11 1.356, O14 1.364
C11: C10 1.356, C12 1.433, H22 1.076
C12: C11 1.433, C13 1.352, H23 1.075
C13: C12 1.352, O14 1.364, H24 1.073
O14: C10 1.364, C13 1.364
C15: C6 1.395, C16 1.386, H25 1.083
C16: C3 1.396, C15 1.386, H26 1.081

Angles: N1–C2–C3 180°, C2–C3–C4 120°, C2–C3–C16 120°, C4–C3–C16 120°, C3–C4–C5 120°, C4–C5–C6 120°, C5–C6–C7 121°, C5–C6–C15 119°, C7–C6–C15 120°, C6–C7–N8 117°, C6–C7–C9 121°, N8–C7–C9 59°, C7–N8–C9 61°, C7–C9–N8 59°, C7–C9–C10 121°, N8–C9–C10 120°, C9–C10–C11 133°, C9–C10–O14 117°, C11–C10–O14 110°, C10–C11–C12 106°, C11–C12–C13 106°, C12–C13–O14 111°, C10–O14–C13 107°, C6–C15–C16 121°, C3–C16–C15 120°

C=C[C@@H](Br)C[C@H](C=C)[C@@H]1CO1

atom	x (Å)	y (Å)	z (Å)
C1	-3.112	-0.491	-2.242
C2	-2.003	0.227	-2.073
C3	-0.807	-0.289	-1.356
Br4	0.672	-0.423	-2.656
C5	-0.382	0.602	-0.202
C6	0.776	0.047	0.633
C7	0.404	-1.249	1.288
C8	1.000	-2.413	1.035
C9	1.169	1.073	1.663
C10	2.207	2.062	1.382
O11	2.470	0.938	2.228
H12	-3.179	-1.509	-1.885
H13	-3.976	-0.080	-2.744
H14	-1.940	1.243	-2.445
H15	-0.960	-1.313	-1.026
H16	-0.120	1.590	-0.588
H17	-1.261	0.727	0.439
H18	1.639	-0.118	-0.016
H19	-0.407	-1.208	2.010
H20	1.810	-2.480	0.322
H21	0.698	-3.321	1.537
H22	0.403	1.331	2.390
H23	2.706	2.033	0.421
H24	2.194	3.021	1.886

Bonds of each atom but hydrogen, with their lengths:
C1: C2 1.332, H12 1.081, H13 1.080
C2: C1 1.332, C3 1.487, H14 1.084
C3: C2 1.487, Br4 1.974, C5 1.519, H15 1.087
Br4: C3 1.974
C5: C3 1.519, C6 1.532, H16 1.093, H17 1.095
C6: C5 1.532, C7 1.499, C9 1.506, H18 1.092
C7: C6 1.499, C8 1.332, H19 1.087
C8: C7 1.332, H20 1.081, H21 1.081
C9: C6 1.506, C10 1.461, O11 1.425, H22 1.087
C10: C9 1.461, O11 1.431, H23 1.083, H24 1.083
O11: C9 1.425, C10 1.431

Angles: C1–C2–C3 123°, C2–C3–Br4 108°, C2–C3–C5 113°, Br4–C3–C5 109°, C3–C5–C6 114°, C5–C6–C7 111°, C5–C6–C9 109°, C7–C6–C9 111°, C6–C7–C8 124°, C6–C9–C10 121°, C6–C9–O11 116°, C10–C9–O11 59°, C9–C10–O11 59°, C9–O11–C10 62°